**Conformers of C[P@@](CC(C)(C)C)c1cnn[nH]1 (calculated, isolated molecules, atoms numbered as in the SMILES, hydrogens last, machine-learned potential, ±0.1 kcal/mol)**

| conformer | shape | ΔE (kcal/mol) |
| --- | --- | --- |
| 1 | C1-P2-C3-C4 -171°; P2-C3-C4-C5 65°; C1-P2-C8-C9 -52° | 0.00 |
| 2 | C1-P2-C3-C4 -95°; P2-C3-C4-C5 55°; C1-P2-C8-C9 -53° | 0.66 |
| 3 | C1-P2-C3-C4 -172°; P2-C3-C4-C5 63°; C1-P2-C8-C9 119° | 0.84 |
| 4 | C1-P2-C3-C4 -99°; P2-C3-C4-C5 55°; C1-P2-C8-C9 120° | 1.26 |